**Geometry, calculated (isolated molecules, Å, at the energy minimum)**

19
C6H10N2S
H 1.5124 -0.4051 1.3879
C -0.8619 0.3618 0.5890
N 0.3750 0.6890 0.0488
S -2.7722 -0.5047 1.9848
H 1.3895 1.4482 -1.5881
N -3.1859 0.5584 0.8091
H 1.3830 -1.3926 -1.5143
H -0.4099 -1.1041 2.1921
H 0.4522 -2.0829 -0.1840
H 2.3915 0.2813 0.0436
C 0.3622 1.2607 -1.2841
C 1.3713 -1.5565 -0.4371
H -0.1621 2.2144 -1.2815
H -2.2108 1.6294 -0.6560
C 1.4684 -0.2326 0.3125
H -0.1083 0.6086 -2.0291
C -1.1073 -0.5017 1.6365
C -2.1017 0.9270 0.1564
H 2.2147 -2.1986 -0.1863

Structure: CCN(C)c1cnsc1

22
C6H11N3OS
H 2.1714 -2.6209 0.5920
H -0.5736 1.5343 -2.1550
N -0.5236 -1.0050 -0.7831
N -0.4029 2.2706 2.5921
H -0.1189 -2.9770 -0.3544
H -0.4751 -2.2061 -2.4681
H 2.0820 -1.9739 -1.0452
C 0.1862 -1.9982 0.0166
C 1.7020 -1.8596 -0.0302
C -0.5172 1.7773 1.2902
C -0.5414 1.4349 -1.0858
H 2.0037 -0.8815 0.3428
H -1.2199 -0.6250 -2.7075
S -0.6136 2.8283 -0.0654
H -0.8906 1.6556 3.2323
C -0.4024 -1.1509 -2.2158
O -1.0002 3.5531 2.6947
H -0.2756 4.1049 2.9992
H -0.1645 -1.9073 1.0407
H 0.5438 -0.7583 -2.6090
C -0.4966 0.2976 -0.3231
N -0.4731 0.5070 1.0421

Structure: CCN(C)c1csc(NO)n1

35
C8H18N4O2S2Si
H 3.7211 0.1072 -2.2629
H -3.9412 0.3796 2.1792
C -0.3224 -0.7521 -0.7358
C -3.6282 -0.3000 2.9728
H -0.6823 1.1429 3.5542
C 1.8847 1.9438 -3.6588
H 3.5274 -0.0772 -4.0205
S -0.5687 1.3014 -1.9320
H 0.2972 0.2718 2.3720
H 3.6151 2.6758 -2.5871
O -0.9979 -3.2211 -0.5489
H -1.0397 1.2934 1.8265
H -1.9957 -2.8722 4.1313
N -1.9302 -1.7084 1.1839
H -4.3110 -1.1506 2.9862
H -3.7369 0.2245 3.9230
C -0.7147 0.6040 2.6056
N 1.8297 0.6213 -3.0616
H 0.8628 2.2582 -3.8805
N -1.1924 0.2184 -0.8300
C 2.5847 2.9703 -2.7802
H 2.7623 -1.2302 -2.9041
H 2.0716 3.0739 -1.8251
N 0.8319 -0.7629 -1.4434
S -0.6521 -2.1503 0.3245
H -0.3217 -2.3909 3.8422
C 0.8523 0.3216 -2.1926
C -1.3221 -2.0179 4.0598
H -2.7904 -1.7564 0.6576
Si -1.8664 -0.8465 2.7307
H -1.3012 -1.5180 5.0297
O 0.4475 -2.2505 1.2290
C 3.0347 -0.1913 -3.0575
H 2.5961 3.9422 -3.2710
H 2.3965 1.8459 -4.6160

Structure: CCN(C)c1nc(S(=O)(=O)N[Si](C)(C)C)ns1